Electron affinities of radicals (calculated, isolated molecules, 298.15 K, ±2 kJ/mol)

{"radical": "[O]C(=O)C1CC(F)CCC1=O", "anion": "O=C([O-])C1CC(F)CCC1=O", "electron_affinity_kj_per_mol": 390.8}
{"radical": "O=C(O)[C]1CC(F)CCC1=O", "anion": "O=C(O)[C-]1CC(F)CCC1=O", "electron_affinity_kj_per_mol": 304.4}
{"radical": "C=C[CH]C(=O)C=CCC=C", "anion": "C=C[CH-]C(=O)C=CCC=C", "electron_affinity_kj_per_mol": 194.2}